Calculated vibrations (isolated molecules, harmonic)

O=C(O)c1ccnc([C@H](O)c2ncc3c(n2)CCSCCC3)n1, C15H16N4O3S:

Frequencies (harmonic, cm-1): 13, 16, 23, 57, 79, 91, 117, 128, 156, 169, 182, 196, 224, 230, 270, 288, 328, 340, 377, 382, 386, 407, 430, 441, 451, 468, 520, 529, 541, 589, 632, 646, 658, 665, 704, 712, 720, 747, 764, 785, 801, 819, 831, 842, 876, 889, 896, 927, 952, 968, 978, 1004, 1010, 1015, 1017, 1048, 1075, 1099, 1123, 1144, 1153, 1170, 1199, 1204, 1210, 1235, 1240, 1251, 1272, 1286, 1300, 1303, 1310, 1322, 1329, 1362, 1368, 1375, 1393, 1405, 1420, 1433, 1455, 1466, 1471, 1481, 1486, 1492, 1498, 1509, 1607, 1611, 1632, 1634, 1838, 3026, 3042, 3046, 3055, 3069, 3073, 3075, 3088, 3103, 3109, 3128, 3161, 3188, 3235, 3617, 3685
Zero-point energy: 191.8 kcal/mol
Entropy at 298.15 K (vibrations below 60 cm^-1 counted as 60): 602.4 J/(mol K)
Rotational constants (GHz): 0.348, 0.198, 0.159

c1cc(SCCCc2ccc3nccnc3n2)ncn1, C14H13N5S:

Frequencies (harmonic, cm-1): 12, 29, 34, 55, 86, 115, 160, 174, 180, 218, 261, 292, 308, 353, 373, 412, 419, 449, 482, 491, 511, 524, 552, 567, 610, 667, 677, 691, 724, 746, 770, 777, 791, 822, 838, 857, 887, 893, 936, 965, 979, 992, 995, 999, 1000, 1016, 1026, 1051, 1091, 1093, 1138, 1160, 1174, 1196, 1197, 1198, 1211, 1223, 1252, 1293, 1311, 1320, 1325, 1362, 1387, 1397, 1409, 1411, 1429, 1471, 1477, 1484, 1486, 1493, 1532, 1578, 1597, 1608, 1611, 1653, 3037, 3049, 3078, 3085, 3101, 3139, 3164, 3178, 3180, 3182, 3188, 3207, 3208
Zero-point energy: 160.3 kcal/mol
Entropy at 298.15 K (vibrations below 60 cm^-1 counted as 60): 538.2 J/(mol K)
Rotational constants (GHz): 0.485, 0.301, 0.228

FC(F)(F)c1cccc2ccc(Br)cc12, C11H6BrF3:

Frequencies (harmonic, cm-1): 56, 70, 100, 114, 187, 214, 245, 270, 325, 345, 359, 433, 453, 502, 520, 530, 597, 601, 611, 660, 682, 748, 764, 796, 847, 848, 856, 896, 944, 978, 997, 1000, 1078, 1106, 1157, 1164, 1173, 1193, 1216, 1243, 1285, 1346, 1360, 1403, 1413, 1478, 1485, 1540, 1628, 1638, 1671, 3183, 3185, 3206, 3216, 3224, 3235
Zero-point energy: 89.2 kcal/mol
Entropy at 298.15 K (vibrations below 60 cm^-1 counted as 60): 461.4 J/(mol K)
Rotational constants (GHz): 0.719, 0.293, 0.216